Proton affinities, calculated (isolated molecules, 298.15 K, ±3 kJ/mol):

**COC(=O)COC(=O)C(N)c1ccccc1**

{"ion_formed": "COC(=O)COC(=O)C([NH3+])c1ccccc1", "atom": "N", "proton_affinity_kj_per_mol": 947}
{"ion_formed": "COC(=[OH+])COC(=O)C(N)c1ccccc1", "atom": "O", "proton_affinity_kj_per_mol": 858}

**COCc1nccc(Cc2ccccc2)n1**

{"ion_formed": "COCc1nccc(Cc2ccccc2)[nH+]1", "atom": "N", "proton_affinity_kj_per_mol": 978}
{"ion_formed": "COCc1nc(Cc2ccccc2)cc[nH+]1", "atom": "N", "proton_affinity_kj_per_mol": 967}

**Oc1ncc(Cl)nn1**

{"ion_formed": "Oc1ncc(Cl)n[nH+]1", "atom": "N", "proton_affinity_kj_per_mol": 865}
{"ion_formed": "Oc1ncc(Cl)[nH+]n1", "atom": "N", "proton_affinity_kj_per_mol": 844}
{"ion_formed": "Oc1nnc(Cl)c[nH+]1", "atom": "N", "proton_affinity_kj_per_mol": 815}
{"ion_formed": "[OH2+]c1ncc(Cl)nn1", "atom": "O", "proton_affinity_kj_per_mol": 677}

**CC(C)CC(=O)N(C)CB(O)O**

{"ion_formed": "CC(C)CC(=[OH+])N(C)CB(O)O", "atom": "O", "proton_affinity_kj_per_mol": 929}

**OC=Cc1cccc(Cc2ccccc2)c1**

{"ion_formed": "[OH2+]C=Cc1cccc(Cc2ccccc2)c1", "atom": "O", "proton_affinity_kj_per_mol": 799}